Isomers, calculated (gas phase, 298.15 K):

**C8H11NO2 (±0.9 kJ/mol)**

isomer: enthalpy above the lowest of these (kJ/mol)
CC#CCOC(=O)/C=C/CN: 0.0
CC#CCOC(=O)/C=C\CN: 9.8

**C10H11FO (±0.9 kJ/mol)**

Cc1ccc(CO/C=C/F)cc1: 1.7
Cc1ccc(CO/C=C\F)cc1: 0.0

**C16H14ClF2NO2 (±1.3 kJ/mol)**

C[C@H](F)[C@@](C)(Cl)c1cc(C(=O)Oc2ccccc2)cc(F)n1: 0.0
C[C@H](F)[C@](C)(Cl)c1cc(C(=O)Oc2ccccc2)cc(F)n1: 3.5

**C16H31F2N5 (±1.4 kJ/mol)**

CN[C@H]1CC[C@](N)(/C=N/[C@@]2(N)CC[C@@H](N)C[C@@H](C(F)F)CC2)C1: 0.1
CN[C@H]1CC[C@](N)(/C=N\[C@]2(N)CC[C@@H](N)C[C@@H](C(F)F)CC2)C1: 53.0
CN[C@H]1CC[C@](N)(/C=N/[C@@]2(N)CC[C@H](N)C[C@@H](C(F)F)CC2)C1: 0.0
CN[C@H]1CC[C@](N)(/C=N/[C@]2(N)CC[C@@H](N)C[C@@H](C(F)F)CC2)C1: 7.6

**C13H21FN2OS (±1.2 kJ/mol)**

C#CN1C[C@H](S[C@H]2CCCO[C@@H]2CF)C[C@H]1NC: 5.9
C#CN1C[C@H](S[C@H]2CCCO[C@H]2CF)C[C@H]1NC: 5.6
C#CN1C[C@H](S[C@H]2CCCO[C@@H]2CF)C[C@@H]1NC: 0.0
C#CN1C[C@H](S[C@H]2CCCO[C@H]2CF)C[C@@H]1NC: 19.1

**C12H11FO2S (±3 kJ/mol)**

COc1ccc2c(F)ccc(S)c2c1OC: 41.9
Cc1cccc2ccc(F)c(S(C)(=O)=O)c12: 0.0